**Calculated conformers (gas phase, atoms numbered as in the SMILES, hydrogens last, ±0.004 eV)**

O=C1C[C@@H](C2CC2)C(=O)O1

| conformer | shape | ΔE (eV) |
| --- | --- | --- |
| 1 | C3-C4-C5-C6 155° | 0.000 |
| 2 | C3-C4-C5-C6 -88° | 0.008 |
| 3 | C3-C4-C5-C6 37° | 0.022 |

CC(=O)CO/C=C/F

| conformer | shape | ΔE (eV) |
| --- | --- | --- |
| 1 | C1-C2-C4-O5 31°; C2-C4-O5-C6 73°; C4-O5-C6-C7 -2° | 0.000 |
| 2 | C1-C2-C4-O5 0°; C2-C4-O5-C6 -180°; C4-O5-C6-C7 0° | 0.003 |
| 3 | C1-C2-C4-O5 177°; C2-C4-O5-C6 71°; C4-O5-C6-C7 133° | 0.093 |
| 4 | C1-C2-C4-O5 179°; C2-C4-O5-C6 79°; C4-O5-C6-C7 -5° | 0.100 |
| 5 | C1-C2-C4-O5 180°; C2-C4-O5-C6 -180°; C4-O5-C6-C7 0° | 0.101 |

CC(=O)CO/C=C\F

| conformer | shape | ΔE (eV) |
| --- | --- | --- |
| 1 | C1-C2-C4-O5 7°; C2-C4-O5-C6 84°; C4-O5-C6-C7 -15° | 0.000 |
| 2 | C1-C2-C4-O5 20°; C2-C4-O5-C6 79°; C4-O5-C6-C7 -152° | 0.010 |
| 3 | C1-C2-C4-O5 -170°; C2-C4-O5-C6 69°; C4-O5-C6-C7 3° | 0.011 |
| 4 | C1-C2-C4-O5 1°; C2-C4-O5-C6 179°; C4-O5-C6-C7 1° | 0.022 |
| 5 | C1-C2-C4-O5 -1°; C2-C4-O5-C6 180°; C4-O5-C6-C7 180° | 0.025 |

CS[C@@H]1C[N@@]1C(F)F

| conformer | shape | ΔE (eV) |
| --- | --- | --- |
| 1 | C1-S2-C3-C4 142°; C4-N5-C6-F7 34° | 0.000 |
| 2 | C1-S2-C3-C4 141°; C4-N5-C6-F7 -86° | 0.024 |
| 3 | C1-S2-C3-C4 29°; C4-N5-C6-F7 34° | 0.033 |
| 4 | C1-S2-C3-C4 138°; C4-N5-C6-F7 153° | 0.051 |
| 5 | C1-S2-C3-C4 -88°; C4-N5-C6-F7 -86° | 0.061 |